Bond lengths and angles, computed (gas phase, atoms numbered as in the SMILES, hydrogens last)

C#C[C@H]1CN[C@H]2C[C@H](S(C)(=O)=O)CC[C@@H]12

{"bond": "C1#C2", "length_angstrom": 1.206}
{"bond": "C2-C3", "length_angstrom": 1.457}
{"bond": "C3-C4", "length_angstrom": 1.545}
{"bond": "C4-N5", "length_angstrom": 1.472}
{"bond": "N5-C6", "length_angstrom": 1.468}
{"bond": "C6-C7", "length_angstrom": 1.521}
{"bond": "C7-C8", "length_angstrom": 1.526}
{"bond": "C8-S9", "length_angstrom": 1.784}
{"bond": "S9-C10", "length_angstrom": 1.768}
{"bond": "S9=O11", "length_angstrom": 1.436}
{"bond": "S9=O12", "length_angstrom": 1.437}
{"bond": "C8-C13", "length_angstrom": 1.524}
{"bond": "C13-C14", "length_angstrom": 1.525}
{"bond": "C14-C15", "length_angstrom": 1.526}
{"bond": "C15-C3", "length_angstrom": 1.539}
{"bond": "C15-C6", "length_angstrom": 1.528}

{"angle": "C1-C2-C3", "value_degrees": 179.3}
{"angle": "C2-C3-C4", "value_degrees": 113.7}
{"angle": "C2-C3-C15", "value_degrees": 115.4}
{"angle": "C4-C3-C15", "value_degrees": 102.7}
{"angle": "C3-C4-N5", "value_degrees": 105.0}
{"angle": "C4-N5-C6", "value_degrees": 108.7}
{"angle": "N5-C6-C7", "value_degrees": 112.1}
{"angle": "N5-C6-C15", "value_degrees": 102.3}
{"angle": "C7-C6-C15", "value_degrees": 114.6}
{"angle": "C6-C7-C8", "value_degrees": 111.1}
{"angle": "C7-C8-S9", "value_degrees": 107.4}
{"angle": "C7-C8-C13", "value_degrees": 110.8}
{"angle": "S9-C8-C13", "value_degrees": 112.4}
{"angle": "C8-S9-C10", "value_degrees": 104.7}

C#C[C@H]1CN[C@H]2C[C@@H](S(C)(=O)=O)CC[C@@H]12

{"bond": "C1#C2", "length_angstrom": 1.206}
{"bond": "C2-C3", "length_angstrom": 1.457}
{"bond": "C3-C4", "length_angstrom": 1.555}
{"bond": "C4-N5", "length_angstrom": 1.472}
{"bond": "N5-C6", "length_angstrom": 1.465}
{"bond": "C6-C7", "length_angstrom": 1.523}
{"bond": "C7-C8", "length_angstrom": 1.535}
{"bond": "C8-S9", "length_angstrom": 1.796}
{"bond": "S9-C10", "length_angstrom": 1.768}
{"bond": "S9=O11", "length_angstrom": 1.435}
{"bond": "S9=O12", "length_angstrom": 1.440}
{"bond": "C8-C13", "length_angstrom": 1.533}
{"bond": "C13-C14", "length_angstrom": 1.524}
{"bond": "C14-C15", "length_angstrom": 1.523}
{"bond": "C15-C3", "length_angstrom": 1.537}
{"bond": "C15-C6", "length_angstrom": 1.534}

{"angle": "C1-C2-C3", "value_degrees": 179.2}
{"angle": "C2-C3-C4", "value_degrees": 113.6}
{"angle": "C2-C3-C15", "value_degrees": 115.3}
{"angle": "C4-C3-C15", "value_degrees": 103.4}
{"angle": "C3-C4-N5", "value_degrees": 106.6}
{"angle": "C4-N5-C6", "value_degrees": 107.0}
{"angle": "N5-C6-C7", "value_degrees": 113.8}
{"angle": "N5-C6-C15", "value_degrees": 105.6}
{"angle": "C7-C6-C15", "value_degrees": 114.7}
{"angle": "C6-C7-C8", "value_degrees": 116.6}
{"angle": "C7-C8-S9", "value_degrees": 116.3}
{"angle": "C7-C8-C13", "value_degrees": 112.5}
{"angle": "S9-C8-C13", "value_degrees": 109.3}
{"angle": "C8-S9-C10", "value_degrees": 104.5}

C#C[C@H](N)C(=O)OCCC

{"bond": "C1#C2", "length_angstrom": 1.206}
{"bond": "C2-C3", "length_angstrom": 1.473}
{"bond": "C3-N4", "length_angstrom": 1.452}
{"bond": "C3-C5", "length_angstrom": 1.524}
{"bond": "C5=O6", "length_angstrom": 1.202}
{"bond": "C5-O7", "length_angstrom": 1.333}
{"bond": "O7-C8", "length_angstrom": 1.444}
{"bond": "C8-C9", "length_angstrom": 1.514}
{"bond": "C9-C10", "length_angstrom": 1.522}

{"angle": "C1-C2-C3", "value_degrees": 178.4}
{"angle": "C2-C3-N4", "value_degrees": 115.0}
{"angle": "C2-C3-C5", "value_degrees": 107.5}
{"angle": "N4-C3-C5", "value_degrees": 108.4}
{"angle": "C3-C5-O6", "value_degrees": 123.7}
{"angle": "C3-C5-O7", "value_degrees": 110.8}
{"angle": "O6-C5-O7", "value_degrees": 125.5}
{"angle": "C5-O7-C8", "value_degrees": 115.6}
{"angle": "O7-C8-C9", "value_degrees": 111.0}
{"angle": "C8-C9-C10", "value_degrees": 112.8}

CC(=O)NCNC(=O)[C@H](N)[S@@](C)=O

{"bond": "C1-C2", "length_angstrom": 1.507}
{"bond": "C2=O3", "length_angstrom": 1.217}
{"bond": "C2-N4", "length_angstrom": 1.366}
{"bond": "N4-C5", "length_angstrom": 1.437}
{"bond": "C5-N6", "length_angstrom": 1.450}
{"bond": "N6-C7", "length_angstrom": 1.340}
{"bond": "C7=O8", "length_angstrom": 1.225}
{"bond": "C7-C9", "length_angstrom": 1.532}
{"bond": "C9-N10", "length_angstrom": 1.433}
{"bond": "C9-S11", "length_angstrom": 1.846}
{"bond": "S11-C12", "length_angstrom": 1.790}
{"bond": "S11=O13", "length_angstrom": 1.494}

{"angle": "C1-C2-O3", "value_degrees": 122.4}
{"angle": "C1-C2-N4", "value_degrees": 115.5}
{"angle": "O3-C2-N4", "value_degrees": 122.1}
{"angle": "C2-N4-C5", "value_degrees": 120.3}
{"angle": "N4-C5-N6", "value_degrees": 112.9}
{"angle": "C5-N6-C7", "value_degrees": 119.3}
{"angle": "N6-C7-O8", "value_degrees": 123.4}
{"angle": "N6-C7-C9", "value_degrees": 116.3}
{"angle": "O8-C7-C9", "value_degrees": 120.3}
{"angle": "C7-C9-N10", "value_degrees": 111.1}
{"angle": "C7-C9-S11", "value_degrees": 108.8}
{"angle": "N10-C9-S11", "value_degrees": 109.5}
{"angle": "C9-S11-C12", "value_degrees": 95.8}
{"angle": "C9-S11-O13", "value_degrees": 105.6}

C[C@H]1C[C@H]1/C=C/S

{"bond": "C1-C2", "length_angstrom": 1.504}
{"bond": "C2-C3", "length_angstrom": 1.503}
{"bond": "C3-C4", "length_angstrom": 1.504}
{"bond": "C4-C5", "length_angstrom": 1.481}
{"bond": "C5=C6", "length_angstrom": 1.335}
{"bond": "C6-S7", "length_angstrom": 1.753}
{"bond": "C4-C2", "length_angstrom": 1.515}

{"angle": "C1-C2-C3", "value_degrees": 119.6}
{"angle": "C1-C2-C4", "value_degrees": 120.8}
{"angle": "C3-C2-C4", "value_degrees": 59.8}
{"angle": "C2-C3-C4", "value_degrees": 60.5}
{"angle": "C3-C4-C5", "value_degrees": 121.9}
{"angle": "C3-C4-C2", "value_degrees": 59.7}
{"angle": "C5-C4-C2", "value_degrees": 121.1}
{"angle": "C4-C5-C6", "value_degrees": 124.3}
{"angle": "C5-C6-S7", "value_degrees": 127.2}

C[C@H]1C[C@H]1/C=C\S

{"bond": "C1-C2", "length_angstrom": 1.504}
{"bond": "C2-C3", "length_angstrom": 1.500}
{"bond": "C3-C4", "length_angstrom": 1.503}
{"bond": "C4-C5", "length_angstrom": 1.482}
{"bond": "C5=C6", "length_angstrom": 1.338}
{"bond": "C6-S7", "length_angstrom": 1.751}
{"bond": "C4-C2", "length_angstrom": 1.519}

{"angle": "C1-C2-C3", "value_degrees": 120.0}
{"angle": "C1-C2-C4", "value_degrees": 120.4}
{"angle": "C3-C2-C4", "value_degrees": 59.7}
{"angle": "C2-C3-C4", "value_degrees": 60.8}
{"angle": "C3-C4-C5", "value_degrees": 120.4}
{"angle": "C3-C4-C2", "value_degrees": 59.5}
{"angle": "C5-C4-C2", "value_degrees": 120.7}
{"angle": "C4-C5-C6", "value_degrees": 124.0}
{"angle": "C5-C6-S7", "value_degrees": 126.6}